Computed effects of one substituent (isolated molecules, 298.15 K, ±0.5 kcal/mol):

Bond dissociation enthalpy

| substituent | molecule | product | bond dissociation enthalpy (kcal/mol) |
| --- | --- | --- | --- |
| amino | NCC(Cl)CO | NCC(Cl)[CH]O + [H] | 89.1 |
| hydroxy | OCC(Cl)CO | O[CH]C(Cl)CO + [H] | 93.8 |
| benzyl | OCC(Cl)CCc1ccccc1 | O[CH]C(Cl)CCc1ccccc1 + [H] | 94.5 |
| H | CC(Cl)CO | CC(Cl)[CH]O + [H] | 94.6 |
| propynyl | CC#CCC(Cl)CO | CC#CCC(Cl)[CH]O + [H] | 95.3 |
| 4-fluorophenyl | OCC(Cl)Cc1ccc(F)cc1 | O[CH]C(Cl)Cc1ccc(F)cc1 + [H] | 95.9 |

Deprotonation enthalpy

| substituent | molecule | product | deprotonation enthalpy (kcal/mol) |
| --- | --- | --- | --- |
| acetyl | CC(=O)C(N)C(=O)OCBr | CC(=O)[C-](N)C(=O)OCBr | 332.5 |
| carbamoyl | NC(=O)C(N)C(=O)OCBr | NC(=O)[C-](N)C(=O)OCBr | 336.7 |
| ethynyl | C#CC(N)C(=O)OCBr | C#C[C-](N)C(=O)OCBr | 341.5 |
| mercapto | NC(S)C(=O)OCBr | N[C-](S)C(=O)OCBr | 348.9 |
| benzyl | NC(Cc1ccccc1)C(=O)OCBr | N[C-](Cc1ccccc1)C(=O)OCBr | 353.5 |
| chloro | NC(Cl)C(=O)OCBr | N[C-](Cl)C(=O)OCBr | 354.7 |
| bromo | NC(Br)C(=O)OCBr | N[C-](Br)C(=O)OCBr | 355.0 |
| amino | NC(N)C(=O)OCBr | N[C-](N)C(=O)OCBr | 360.1 |

| substituent | molecule | product | deprotonation enthalpy (kcal/mol) |
| --- | --- | --- | --- |
| cyano | CC(=O)OCC(=O)NCC#N | CC(=O)O[CH-]C(=O)NCC#N | 359.7 |
| hydroxy | CC(=O)OCC(=O)NCO | CC(=O)O[CH-]C(=O)NCO | 362.2 |
| mercapto | CC(=O)OCC(=O)NCS | CC(=O)O[CH-]C(=O)NCS | 362.8 |
| methylthio | CSCNC(=O)COC(C)=O | CSCNC(=O)[CH-]OC(C)=O | 364.7 |
| methoxycarbonyl | COC(=O)CNC(=O)COC(C)=O | COC(=O)CNC(=O)[CH-]OC(C)=O | 368.0 |
| aminomethyl | CC(=O)OCC(=O)NCCN | CC(=O)O[CH-]C(=O)NCCN | 368.4 |
| cyclopropyl | CC(=O)OCC(=O)NCC1CC1 | CC(=O)O[CH-]C(=O)NCC1CC1 | 370.1 |
| ethyl | CCCNC(=O)COC(C)=O | CCCNC(=O)[CH-]OC(C)=O | 370.6 |